Conformers (computed, isolated molecules, atoms numbered as in the SMILES, hydrogens last, machine-learned potential, ±0.004 eV):

COC(=O)CC(=S)c1ccc(F)cc1:

| conformer | shape | ΔE (eV) |
| --- | --- | --- |
| 1 | C1-O2-C3-O4 1°; O2-C3-C5-C6 46°; C3-C5-C6-S7 -122°; C5-C6-C8-C9 11° | 0.000 |
| 2 | C1-O2-C3-O4 2°; O2-C3-C5-C6 -158°; C3-C5-C6-S7 -115°; C5-C6-C8-C9 9° | 0.025 |
| 3 | C1-O2-C3-O4 2°; O2-C3-C5-C6 -164°; C3-C5-C6-S7 -114°; C5-C6-C8-C9 8° | 0.026 |
| 4 | C1-O2-C3-O4 0°; O2-C3-C5-C6 -160°; C3-C5-C6-S7 97°; C5-C6-C8-C9 -168° | 0.034 |
| 5 | C1-O2-C3-O4 2°; O2-C3-C5-C6 41°; C3-C5-C6-S7 82°; C5-C6-C8-C9 -163° | 0.065 |

O=C1O[C@H](S)C[C@H]1CO:

| conformer | shape | ΔE (eV) |
| --- | --- | --- |
| 1 | O3-C4-S5-H11 58°; C6-C7-C8-O9 60°; C7-C8-O9-H17 76° | 0.000 |
| 2 | O3-C4-S5-H11 -76°; C6-C7-C8-O9 -178°; C7-C8-O9-H17 -55°; hydrogen bond O9-H···O1 2.11 Å | 0.048 |
| 3 | O3-C4-S5-H11 -180°; C6-C7-C8-O9 60°; C7-C8-O9-H17 76° | 0.086 |
| 4 | O3-C4-S5-H11 72°; C6-C7-C8-O9 52°; C7-C8-O9-H17 170° | 0.090 |